# Computed reaction thermochemistry (isolated molecules, 298.15 K, ±0.7 kcal/mol)

reaction: heat of reaction (kcal/mol); ΔG (kcal/mol)
FC1CC2CCCCC2(Cl)C1 + hydrogen chloride, Cl -> FC1CC2CCCCC2C1 + chlorine, ClCl: 33.2; 32.1
FC1CC2CCCCC2C1Cl + hydrogen chloride, Cl -> FC1CC2CCCCC2C1 + chlorine, ClCl: 30.3; 29.6
FC1CCC(Cl)(CCn2cccc2)CC1 + hydrogen chloride, Cl -> FC1CCC(CCn2cccc2)CC1 + chlorine, ClCl: 33.6; 32.2
FC1(Cl)CCC(CCn2cccc2)CC1 + hydrogen chloride, Cl -> FC1CCC(CCn2cccc2)CC1 + chlorine, ClCl: 33.3; 32.4
O=[N+]([O-])c1cccn1CCC1CCC(F)CC1 + water, O -> FC1CCC(CCn2cccc2)CC1 + nitric acid, O[N+](=O)[O-]: 29.5; 27.4
CC1CCC(F)CC1 + CCn1cccc1 -> FC1CCC(CCn2cccc2)CC1 + methane, C: -3.4; -0.3
FC1CCC2CCCNC2(Cl)C1 + hydrogen chloride, Cl -> FC1CCC2CCCNC2C1 + chlorine, ClCl: 29.9; 29.4
FC1CC(Cl)C2CCCNC2C1 + hydrogen chloride, Cl -> FC1CCC2CCCNC2C1 + chlorine, ClCl: 30.5; 30.0
FC1CCC(Cl)C2OCC12 + hydrogen chloride, Cl -> FC1CCCC2OCC12 + chlorine, ClCl: 30.3; 29.6
FC1C(Cl)CCC2OCC21 + hydrogen chloride, Cl -> FC1CCCC2OCC12 + chlorine, ClCl: 30.0; 29.2